Enthalpies of homolysis (calculated, isolated molecules, 298.15 K, some bonds left out, machine-learned potential, ±0.5 kcal/mol):

O=C(O)C=CCOO

| bond | radicals formed | enthalpy of homolysis (kcal/mol) |
| --- | --- | --- |
| O-O | [O]CC=CC(=O)O + hydroxyl radical, [OH] | 43.9 |
| C-O | [CH2]C=CC(=O)O + [O]O | 52.3 |
| C-H | O=C(O)C=C[CH]OO + hydrogen atom, [H] | 79.7 |
| O-H | [O]OCC=CC(=O)O + hydrogen atom, [H] | 86.3 |
| C-C | O=[C]O + [CH]=CCOO | 105.0 |
| C-O | O=[C]C=CCOO + hydroxyl radical, [OH] | 108.9 |
| O-H | [O]C(=O)C=CCOO + hydrogen atom, [H] | 109.5 |
| C-H | O=C(O)C=[C]COO + hydrogen atom, [H] | 111.0 |
| C-H | O=C(O)[C]=CCOO + hydrogen atom, [H] | 113.0 |

C#CCC=CCOC(C)=O

| bond | radicals formed | enthalpy of homolysis (kcal/mol) |
| --- | --- | --- |
| C-O | C#CCC=C[CH2] + CC([O])=O | 74.0 |
| C-H | C#C[CH]C=CCOC(C)=O + hydrogen atom, [H] | 78.9 |
| C-H | C#CCC=C[CH]OC(C)=O + hydrogen atom, [H] | 83.7 |
| C-C | C#C[CH2] + [CH]=CCOC(C)=O | 90.2 |
| C-C | C#CCC=CCO[C]=O + methyl radical, [CH3] | 93.7 |
| C-H | C#CCC=CCOC([CH2])=O + hydrogen atom, [H] | 98.6 |
| C-O | C#CCC=CC[O] + acetyl radical, C[C]=O | 99.6 |
| C-C | [CH]=CCC#C + [CH2]OC(C)=O | 101.1 |
| C-H | C#CC[C]=CCOC(C)=O + hydrogen atom, [H] | 110.0 |
| C-C | [C]#C + [CH2]C=CCOC(C)=O | 110.2 |
| C-H | C#CCC=[C]COC(C)=O + hydrogen atom, [H] | 110.6 |
| C-H | [C]#CCC=CCOC(C)=O + hydrogen atom, [H] | 133.4 |

N#Cc1ccc(C(N)=O)s1

| bond | radicals formed | enthalpy of homolysis (kcal/mol) |
| --- | --- | --- |
| C-N | N#Cc1ccc([C]=O)s1 + amino radical, [NH2] | 98.3 |
| C-C | N#Cc1cc[c]s1 + N[C]=O | 104.9 |
| N-H | N#Cc1ccc(C([NH])=O)s1 + hydrogen atom, [H] | 111.1 |
| C-H | N#Cc1c[c]c(C(N)=O)s1 + hydrogen atom, [H] | 115.2 |
| C-H | N#Cc1[c]cc(C(N)=O)s1 + hydrogen atom, [H] | 117.1 |
| C-C | [C]#N + NC(=O)c1cc[c]s1 | 136.0 |

O=C1CCC(Br)CC1C1CC1

| bond | radicals formed | enthalpy of homolysis (kcal/mol) |
| --- | --- | --- |
| C-Br | O=C1CC[CH]CC1C1CC1 + bromine atom, [Br] | 71.9 |
| C-H | O=C1CCC(Br)C[C]1C1CC1 + hydrogen atom, [H] | 86.2 |
| C-C | O=C1[CH]CC(Br)CC1 + [CH]1CC1 | 91.1 |
| C-H | O=C1[CH]CC(Br)CC1C1CC1 + hydrogen atom, [H] | 93.3 |
| C-H | O=C1C[CH]C(Br)CC1C1CC1 + hydrogen atom, [H] | 95.8 |
| C-H | O=C1CCC(Br)[CH]C1C1CC1 + hydrogen atom, [H] | 96.3 |
| C-H | O=C1CC[C](Br)CC1C1CC1 + hydrogen atom, [H] | 98.2 |
| C-H | O=C1CCC(Br)CC1[C]1CC1 + hydrogen atom, [H] | 107.1 |
| C-H | O=C1CCC(Br)CC1C1[CH]C1 + hydrogen atom, [H] | 108.9 |

CC(O)=CS(C)(=O)=O

| bond | radicals formed | enthalpy of homolysis (kcal/mol) |
| --- | --- | --- |
| C-S | CC(O)=C[S](=O)=O + methyl radical, [CH3] | 72.4 |
| C-S | [CH]=C(C)O + C[S](=O)=O | 90.5 |
| C-H | [CH2]C(O)=CS(C)(=O)=O + hydrogen atom, [H] | 92.9 |
| O-H | CC([O])=CS(C)(=O)=O + hydrogen atom, [H] | 95.7 |
| C-H | [CH2]S(=O)(=O)C=C(C)O + hydrogen atom, [H] | 103.6 |
| C-C | methyl radical, [CH3] + CS(=O)(=O)C=[C]O | 103.9 |
| C-O | C[C]=CS(C)(=O)=O + hydroxyl radical, [OH] | 115.3 |
| C-H | CC(O)=[C]S(C)(=O)=O + hydrogen atom, [H] | 115.4 |

CC(C)c1cc(F)cc(C#N)c1

| bond | radicals formed | enthalpy of homolysis (kcal/mol) |
| --- | --- | --- |
| C-C | methyl radical, [CH3] + C[CH]c1cc(F)cc(C#N)c1 | 76.9 |
| C-H | C[C](C)c1cc(F)cc(C#N)c1 + hydrogen atom, [H] | 86.5 |
| C-H | [CH2]C(C)c1cc(F)cc(C#N)c1 + hydrogen atom, [H] | 101.8 |
| C-C | isopropyl radical, C[CH]C + N#Cc1c[c]cc(F)c1 | 102.5 |
| C-H | CC(C)c1[c]c(C#N)cc(F)c1 + hydrogen atom, [H] | 114.8 |
| C-H | CC(C)c1[c]c(F)cc(C#N)c1 + hydrogen atom, [H] | 115.0 |
| C-H | CC(C)c1cc(F)[c]c(C#N)c1 + hydrogen atom, [H] | 117.4 |
| C-F | CC(C)c1c[c]cc(C#N)c1 + fluorine atom, [F] | 126.1 |
| C-C | CC(C)c1c[c]cc(F)c1 + [C]#N | 133.1 |

C=CCn1ccc(=O)cc1

| bond | radicals formed | enthalpy of homolysis (kcal/mol) |
| --- | --- | --- |
| C-N | allyl radical, [CH2]C=C + O=C1C=C[N]C=C1 | 61.8 |
| C-H | C=C[CH]n1ccc(=O)cc1 + hydrogen atom, [H] | 83.9 |
| C-C | vinyl radical, [CH]=C + [CH2]n1ccc(=O)cc1 | 93.9 |
| C-H | C=[C]Cn1ccc(=O)cc1 + hydrogen atom, [H] | 109.3 |
| C-H | C=CCn1[c]cc(=O)cc1 + hydrogen atom, [H] | 111.8 |
| C-H | [CH]=CCn1ccc(=O)cc1 + hydrogen atom, [H] | 112.2 |
| C-H | C=CCn1c[c]c(=O)cc1 + hydrogen atom, [H] | 115.7 |

COCC1C=C(N)C1

| bond | radicals formed | enthalpy of homolysis (kcal/mol) |
| --- | --- | --- |
| C-C | [CH2]OC + NC1=C[CH]C1 | 79.3 |
| C-O | methyl radical, [CH3] + NC1=CC(C[O])C1 | 83.5 |
| C-O | methoxy radical, C[O] + [CH2]C1C=C(N)C1 | 85.5 |
| N-H | COCC1C=C([NH])C1 + hydrogen atom, [H] | 87.0 |
| C-H | COC[C]1C=C(N)C1 + hydrogen atom, [H] | 91.5 |
| C-H | COCC1[CH]C(N)=C1 + hydrogen atom, [H] | 92.0 |
| C-H | CO[CH]C1C=C(N)C1 + hydrogen atom, [H] | 95.4 |
| C-H | [CH2]OCC1C=C(N)C1 + hydrogen atom, [H] | 95.9 |
| C-N | COCC1C=[C]C1 + amino radical, [NH2] | 106.4 |
| C-H | COCC1[C]=C(N)C1 + hydrogen atom, [H] | 113.5 |